Enthalpies of isomers of C16H27F3O2, computed (gas phase, 298.15 K, from a machine-learned potential, ±0.013 eV)

| isomer | ΔH relative to the lowest isomer listed (eV) |
| --- | --- |
| FC(F)(F)[C@@H]1CC[C@@H](OCCC[C@@H]2CCCCCOC2)C1 | 0.081 |
| FC(F)(F)[C@@H]1CC[C@H](OCCC[C@@H]2CCCCCOC2)C1 | 0.094 |
| FC(F)(F)[C@@H]1CC[C@@H](OCCC[C@H]2CCCCCOC2)C1 | 0.000 |
| FC(F)(F)[C@@H]1CC[C@H](OCCC[C@H]2CCCCCOC2)C1 | 0.112 |